# Bonds broken and formed, calculated (isolated molecules, 298.15 K, bond dissociation enthalpies in kJ/mol, machine-learned potential, ±2 kJ/mol)

CC(C)CC=[N+]=[N-] + ClCl (chlorine) -> CC(C)C(Cl)C=[N+]=[N-] + Cl (hydrogen chloride); broken C-H in CC(C)CC=[N+]=[N-] 309.9, Cl-Cl in ClCl (chlorine) 242.0; formed C-Cl in CC(C)C(Cl)C=[N+]=[N-] 248.7, H-Cl in Cl (hydrogen chloride) 431.1; ΔH 551.9 - 679.8 = -127.9 kJ/mol

CC(CC#N)=[N+]=[N-] + OO (hydrogen peroxide) -> CC(CO)=[N+]=[N-] + N#CO; broken C-C in CC(CC#N)=[N+]=[N-] 372.7, O-O in OO (hydrogen peroxide) 209.5; formed C-O in CC(CO)=[N+]=[N-] 273.4, C-O in N#CO 491.9; ΔH 582.2 - 765.3 = -183.1 kJ/mol

CC(CN)=[N+]=[N-] + Cl (hydrogen chloride) -> CCl (chloromethane) + [N-]=[N+]=CCN; broken C-C in CC(CN)=[N+]=[N-] 355.4, Cl-H in Cl (hydrogen chloride) 431.1; formed C-Cl in CCl (chloromethane) 349.7, C-H in [N-]=[N+]=CCN 399.6; ΔH 786.5 - 749.3 = 37.2 kJ/mol